Bonds broken and formed, computed (isolated molecules, 298.15 K, bond dissociation enthalpies in kcal/mol, ±0.5 kcal/mol)

C#CCC(=C=O)C#N + chloromethane, CCl -> methane, C + C#CC(Cl)C(=C=O)C#N: ΔH 0.2 kcal/mol
  broken: H-C in C#CCC(=C=O)C#N 81.4, C-Cl in chloromethane, CCl 83.6
  formed: H-C in methane, C 104.7, C-Cl in C#CC(Cl)C(=C=O)C#N 60.1

C#CCC(C)=C=O + hydrogen peroxide, OO -> CC(O)=C=O + hydroxymethylacetylene, C#CCO: ΔH -40.4 kcal/mol
  broken: C-C in C#CCC(C)=C=O 76.9, O-O in hydrogen peroxide, OO 50.1
  formed: C-O in CC(O)=C=O 86.8, C-O in hydroxymethylacetylene, C#CCO 80.6